# Calculated electron affinities of radicals (isolated molecules, 298.15 K, machine-learned potential, ±2 kJ/mol)

radical: anion, electron affinity (kJ/mol)
- [O]C(=O)c1oc(C2CC2)cc1CO: O=C([O-])c1oc(C2CC2)cc1CO, 394
- [NH]CCOC(=O)c1cccc(CN)c1: [NH-]CCOC(=O)c1cccc(CN)c1, 110
- [NH]Cc1cccc(C(=O)OCCN)c1: [NH-]Cc1cccc(C(=O)OCCN)c1, 119
- [CH2]C(=O)Nc1nc2ccc(C(C)=O)cc2[nH]1: [CH2-]C(=O)Nc1nc2ccc(C(C)=O)cc2[nH]1, 265
- [CH2]C(=O)c1ccc2nc(NC(C)=O)[nH]c2c1: [CH2-]C(=O)c1ccc2nc(NC(C)=O)[nH]c2c1, 195
- CC(=O)NC1=Nc2ccc(C(C)=O)cc2[N]1: CC(=O)Nc1nc2ccc(C(C)=O)cc2[n-]1, 344
- [CH2]C(=O)Nc1ccc2nc(Br)[nH]c2c1: [CH2-]C(=O)Nc1ccc2nc(Br)[nH]c2c1, 193
- CC(=O)[N]c1ccc2nc(Br)[nH]c2c1: CC(=O)[N-]c1ccc2nc(Br)[nH]c2c1, 272
- CC(=O)Nc1ccc2c(c1)[N]C(Br)=N2: CC(=O)Nc1ccc2nc(Br)[n-]c2c1, 327
- [O]Cc1ccc2cccc([N+](=O)[O-])c2c1: O=[N+]([O-])c1cccc2ccc(C[O-])cc12, 241
- COP(C)(=O)OCCC[O]: COP(C)(=O)OCCC[O-], 228
- O=[N+]([O-])COC[S]: O=[N+]([O-])COC[S-], 273